## Enthalpies of isomers, calculated (gas phase, 298.15 K)

### C12H15ClN2O (±0.7 kcal/mol)

| isomer | ΔH relative to the lowest isomer listed (kcal/mol) |
| --- | --- |
| CC(=O)N/C=C\N(C)Cc1ccc(Cl)cc1 | 3.7 |
| CC(=O)NCN(C)/C=C/c1ccc(Cl)cc1 | 0.0 |

### C8H14O3S (±0.2 kcal/mol)

| isomer | ΔH relative to the lowest isomer listed (kcal/mol) |
| --- | --- |
| C=CCC(=O)O[C@H](C)C[S@@](C)=O | 0.3 |
| C=CCC(=O)O[C@H](C)C[S@](C)=O | 0.0 |

### C7H12N2O2 (±0.2 kcal/mol)

| isomer | ΔH relative to the lowest isomer listed (kcal/mol) |
| --- | --- |
| N#C[C@]1(CO)C[C@H](N)C[C@@H]1O | 3.5 |
| N#C[C@]1(CO)C[C@H](N)C[C@H]1O | 2.6 |
| N#C[C@]1(CO)C[C@@H](N)C[C@@H]1O | 2.4 |
| N#C[C@]1(CO)C[C@@H](N)C[C@H]1O | 0.0 |

### C8H15NO2 (±0.2 kcal/mol)

| isomer | ΔH relative to the lowest isomer listed (kcal/mol) |
| --- | --- |
| CC(C)[C@H]1CCC[C@H]1[N+](=O)[O-] | 0.6 |
| CC(C)[C@H]1CCC[C@@H]1[N+](=O)[O-] | 0.0 |

### C15H23N3OS (±0.3 kcal/mol)

| isomer | ΔH relative to the lowest isomer listed (kcal/mol) |
| --- | --- |
| C#CCC(C)(C)[C@H]1CO[C@@H](N(C)c2nccs2)[C@@H](N)C1 | 5.8 |
| C#CCC(C)(C)[C@H]1CO[C@H](N(C)c2nccs2)[C@H](N)C1 | 1.7 |
| C#CCC(C)(C)[C@H]1CO[C@H](N(C)c2nccs2)[C@@H](N)C1 | 0.0 |

### C14H17F3N2O3S (±1 kcal/mol)

| isomer | ΔH relative to the lowest isomer listed (kcal/mol) |
| --- | --- |
| O=S(=O)(Cc1ccnnc1C(F)(F)F)[C@H]1CCC[C@@H]2OCC[C@H]12 | 58.1 |
| NC(=O)[C@H]1CC[C@H](C(F)(F)F)[C@H](NS(=O)(=O)c2ccccc2)C1 | 0.0 |